Calculated positions (Å) and forces (kcal/mol/Å, ±0.2), a distorted molecule. Atoms in the order of the SMILES, hydrogens last

COCc1ccc(COC)o1

Energy above the relaxed shape: 198.0 kcal/mol

Positions:
C1 1.498 -1.019 2.408
O2 0.938 -2.289 1.791
C3 -0.353 -2.183 1.315
C4 -0.317 -1.447 0.294
C5 -0.206 -1.707 -1.109
C6 -0.466 -0.422 -1.860
C7 -0.944 0.281 -0.964
C8 -1.483 1.795 -1.054
O9 -0.350 2.604 -0.342
C10 0.682 2.919 -0.839
O11 -0.991 -0.226 0.307
H12 0.555 -0.834 3.102
H13 2.356 -0.932 2.854
H14 1.343 -0.269 1.440
H15 -1.176 -2.009 2.203
H16 -0.576 -3.337 1.056
H17 0.233 -2.638 -1.520
H18 -0.278 -0.507 -3.065
H19 -1.437 2.064 -2.068
H20 -2.211 1.770 -0.461
H21 1.130 1.747 -0.872
H22 0.686 3.094 -2.069
H23 1.243 3.617 -0.394

Forces:
C1 -251.4 24.0 -119.9
O2 96.2 -9.7 61.3
C3 -43.5 -221.2 247.0
C4 -79.1 161.9 -331.2
C5 42.2 2.6 31.2
C6 85.8 -201.4 -155.5
C7 -96.7 190.9 110.7
C8 247.2 -61.3 -35.2
O9 -356.7 -26.2 133.7
C10 198.5 -123.4 -241.8
O11 18.9 20.5 -2.2
H12 55.0 12.8 -17.7
H13 113.8 -17.8 48.3
H14 22.0 -28.2 65.6
H15 42.6 7.6 -48.9
H16 7.6 56.6 7.3
H17 -8.6 18.9 6.1
H18 -18.3 26.7 80.5
H19 -17.9 16.7 -26.0
H20 -144.0 25.9 97.5
H21 43.1 58.9 -9.6
H22 -4.1 8.4 55.6
H23 47.5 56.7 43.2